**Computed conformers of N#CCCC(=O)F (isolated molecules, atoms numbered as in the SMILES, hydrogens last, from a machine-learned potential, ±0.4 kJ/mol)**

conformer: shape, energy above the lowest (kJ/mol)
- 1: C2-C3-C4-C5 180°; C3-C4-C5-O6 0°, 0.00
- 2: C2-C3-C4-C5 71°; C3-C4-C5-O6 8°, 3.18
- 3: C2-C3-C4-C5 -63°; C3-C4-C5-O6 136°, 8.86
- 4: C2-C3-C4-C5 -180°; C3-C4-C5-O6 -179°, 9.51